Reaction energies, calculated (isolated molecules, 298.15 K, machine-learned potential, ±0.7 kcal/mol)

| reaction | reaction enthalpy (kcal/mol) | ΔG (kcal/mol) | log10 K |
| --- | --- | --- | --- |
| OCc1cccc(OCCl)c1 + methane (C) → methanol (CO) + Cc1cccc(OCCl)c1 | 4.7 | 2.3 | -1.7 |
| OCc1cccc(OCCl)c1 + chlorine (ClCl) → OCc1cc(OCCl)ccc1Cl + hydrogen chloride (Cl) | -29.3 | -28.4 | 20.8 |
| OCc1cccc(OCCl)c1 + chlorine (ClCl) → OCc1cccc(OCCl)c1Cl + hydrogen chloride (Cl) | -26.9 | -26.1 | 19.1 |
| OCc1cccc(OCCl)c1 + water (O) → OCOc1cccc(CO)c1 + hydrogen chloride (Cl) | 0.3 | 0.7 | -0.5 |
| OCc1cccc(OCS)c1 → O=Cc1cccc(OCS)c1 + hydrogen ([H][H]) | 13.6 | 5.4 | -3.9 |
| OCc1cccc(OCS)c1 + chlorine (ClCl) → OCc1cc(OCS)ccc1Cl + hydrogen chloride (Cl) | -29.4 | -28.5 | 20.9 |
| OCc1cccc(OCS)c1 + nitric acid (O[N+](=O)[O-]) → O=[N+]([O-])c1ccc(CO)cc1OCS + water (O) | -23.4 | -22.3 | 16.4 |
| OCc1cccc(OCS)c1 + methane (C) → methanol (CO) + Cc1cccc(OCS)c1 | 4.9 | 2.5 | -1.9 |
| OCc1cccc(OCc2ccccc2)c1 + chlorine (ClCl) → OCc1cc(Cl)cc(OCc2ccccc2)c1 + hydrogen chloride (Cl) | -28.5 | -28.5 | 20.9 |
| OCc1cccc(OCc2ccccc2)c1 + chlorine (ClCl) → OCc1cccc(OCc2ccccc2Cl)c1 + hydrogen chloride (Cl) | -29.6 | -28.7 | 21.1 |
| OCc1cccc(OCc2ccccc2)c1 + nitric acid (O[N+](=O)[O-]) → O=[N+]([O-])c1ccccc1COc1cccc(CO)c1 + water (O) | -27.3 | -25.8 | 18.9 |
| OCc1cccc(OCc2ccccc2)c1 + chlorine (ClCl) → OC(Cl)c1cccc(OCc2ccccc2)c1 + hydrogen chloride (Cl) | -32.3 | -31.3 | 22.9 |